Calculated conformers (gas phase, atoms numbered as in the SMILES, hydrogens last, ±0.1 kcal/mol):

Cc1ccnc(C#N)c1NO:

| conformer | shape | energy above the lowest (kcal/mol) |
| --- | --- | --- |
| 1 | C6-C9-N10-O11 122°; C9-N10-O11-H18 130° | 0.00 |
| 2 | C6-C9-N10-O11 54°; C9-N10-O11-H18 -109° | 0.63 |
| 3 | C6-C9-N10-O11 122°; C9-N10-O11-H18 -61° | 2.11 |

C[C@H](CN(C)C)c1cc(C(C)(C)C)cc2nncc(O)c12:

| conformer | shape | energy above the lowest (kcal/mol) |
| --- | --- | --- |
| 1 | C1-C2-C3-N4 174°; C2-C3-N4-C5 -139°; C1-C2-C7-C8 35°; C8-C9-C10-C11 -97°; C18-C19-O20-H46 145°; hydrogen bond O20-H···N4 1.67 Å | 0.00 |
| 2 | C1-C2-C3-N4 151°; C2-C3-N4-C5 -91°; C1-C2-C7-C8 34°; C8-C9-C10-C11 179°; C18-C19-O20-H46 145°; hydrogen bond O20-H···N4 1.66 Å | 0.03 |
| 3 | C1-C2-C3-N4 151°; C2-C3-N4-C5 -91°; C1-C2-C7-C8 35°; C8-C9-C10-C11 -117°; C18-C19-O20-H46 146°; hydrogen bond O20-H···N4 1.66 Å | 1.07 |
| 4 | C1-C2-C3-N4 -77°; C2-C3-N4-C5 139°; C1-C2-C7-C8 -128°; C8-C9-C10-C11 -180°; C18-C19-O20-H46 -152°; hydrogen bond O20-H···N4 1.60 Å | 1.77 |
| 5 | C1-C2-C3-N4 -60°; C2-C3-N4-C5 -132°; C1-C2-C7-C8 -126°; C8-C9-C10-C11 180°; C18-C19-O20-H46 -153°; hydrogen bond O20-H···N4 1.59 Å | 2.29 |

CC(=O)CSCc1ccc(F)cc1:

| conformer | shape | energy above the lowest (kcal/mol) |
| --- | --- | --- |
| 1 | C1-C2-C4-S5 85°; C2-C4-S5-C6 70°; C4-S5-C6-C7 64°; S5-C6-C7-C8 -107° | 0.00 |
| 2 | C1-C2-C4-S5 -47°; C2-C4-S5-C6 -70°; C4-S5-C6-C7 76°; S5-C6-C7-C8 72° | 1.63 |
| 3 | C1-C2-C4-S5 174°; C2-C4-S5-C6 63°; C4-S5-C6-C7 48°; S5-C6-C7-C8 -111° | 1.86 |
| 4 | C1-C2-C4-S5 165°; C2-C4-S5-C6 64°; C4-S5-C6-C7 48°; S5-C6-C7-C8 68° | 1.91 |
| 5 | C1-C2-C4-S5 -83°; C2-C4-S5-C6 -69°; C4-S5-C6-C7 178°; S5-C6-C7-C8 -90° | 2.11 |

FC(F)(F)n1nnnc1S:

| conformer | shape | energy above the lowest (kcal/mol) |
| --- | --- | --- |
| 1 | F1-C2-N5-N6 -168°; N8-C9-S10-H11 -3° | 0.00 |
| 2 | F1-C2-N5-N6 -118°; N8-C9-S10-H11 -173° | 1.57 |

C#C[C@H]1C[C@H]1/C=C/c1cccs1:

| conformer | shape | energy above the lowest (kcal/mol) |
| --- | --- | --- |
| 1 | C4-C5-C6-C7 -145°; C6-C7-C8-C9 8° | 0.00 |
| 2 | C4-C5-C6-C7 -25°; C6-C7-C8-C9 177° | 0.22 |
| 3 | C4-C5-C6-C7 117°; C6-C7-C8-C9 -179° | 1.27 |
| 4 | C4-C5-C6-C7 -26°; C6-C7-C8-C9 -18° | 1.27 |

C#C[C@H]1C[C@H]1/C=C\c1cccs1:

| conformer | shape | energy above the lowest (kcal/mol) |
| --- | --- | --- |
| 1 | C4-C5-C6-C7 -122°; C6-C7-C8-C9 -170° | 0.00 |
| 2 | C4-C5-C6-C7 -155°; C6-C7-C8-C9 171° | 0.37 |
| 3 | C4-C5-C6-C7 -124°; C6-C7-C8-C9 30° | 0.42 |
| 4 | C4-C5-C6-C7 -165°; C6-C7-C8-C9 -34° | 0.72 |
| 5 | C4-C5-C6-C7 -63°; C6-C7-C8-C9 -19° | 1.62 |